## Calculated conformers of N#Cc1oc(C2CC2)cc1O (gas phase, atoms numbered as in the SMILES, hydrogens last, ±0.1 kcal/mol)

| conformer | shape | ΔE (kcal/mol) |
| --- | --- | --- |
| 1 | O4-C5-C6-C7 -168°; C9-C10-O11-H18 180° | 0.00 |
| 2 | O4-C5-C6-C7 -144°; C9-C10-O11-H18 -180° | 0.28 |
| 3 | O4-C5-C6-C7 97°; C9-C10-O11-H18 -1° | 2.05 |
| 4 | O4-C5-C6-C7 146°; C9-C10-O11-H18 0° | 2.39 |